Calculated bond dissociation enthalpies (isolated molecules, 298.15 K, machine-learned potential, ±3 kJ/mol)

**CC(=O)OCCc1cccc(C(C)=O)c1**

| bond | radicals formed | bond dissociation enthalpy (kJ/mol) |
| --- | --- | --- |
| C-H | CC(=O)OCCc1c[c]cc(C(C)=O)c1 + hydrogen atom ([H]) | 471.9 |
| C-H | CC(=O)OCCc1[c]ccc(C(C)=O)c1 + hydrogen atom ([H]) | 471.4 |
| C-H | CC(=O)OCCc1[c]c(C(C)=O)ccc1 + hydrogen atom ([H]) | 469.6 |
| C-H | CC(=O)OCCc1cc[c]c(C(C)=O)c1 + hydrogen atom ([H]) | 469.4 |
| C-C | [CH2]COC(C)=O + CC(=O)c1c[c]ccc1 | 437.8 |
| C-O | acetyl radical (C[C]=O) + CC(=O)c1cccc(CC[O])c1 | 420.1 |
| C-H | CC(=O)O[CH]Cc1cccc(C(C)=O)c1 + hydrogen atom ([H]) | 414.5 |
| C-H | [CH2]C(=O)OCCc1cccc(C(C)=O)c1 + hydrogen atom ([H]) | 414.4 |
| C-C | CC(=O)OCCc1c[c]ccc1 + acetyl radical (C[C]=O) | 410.8 |
| C-H | [CH2]C(=O)c1cccc(CCOC(C)=O)c1 + hydrogen atom ([H]) | 405.5 |
| C-C | methyl radical ([CH3]) + CC(=O)c1cccc(CCO[C]=O)c1 | 396.5 |
| C-O | CC([O])=O + [CH2]Cc1cccc(C(C)=O)c1 | 376.9 |
| C-H | CC(=O)OC[CH]c1cccc(C(C)=O)c1 + hydrogen atom ([H]) | 375.2 |
| C-C | CC(=O)OCCc1cccc([C]=O)c1 + methyl radical ([CH3]) | 356.7 |
| C-C | [CH2]OC(C)=O + [CH2]c1cccc(C(C)=O)c1 | 327.9 |

**CC(=O)OCCc1cccc(C(C)C)c1**

| bond | radicals formed | bond dissociation enthalpy (kJ/mol) |
| --- | --- | --- |
| C-H | CC(=O)OCCc1[c]ccc(C(C)C)c1 + hydrogen atom ([H]) | 471.3 |
| C-H | CC(=O)OCCc1c[c]cc(C(C)C)c1 + hydrogen atom ([H]) | 470.2 |
| C-H | CC(=O)OCCc1cc[c]c(C(C)C)c1 + hydrogen atom ([H]) | 470.0 |
| C-H | CC(=O)OCCc1[c]c(C(C)C)ccc1 + hydrogen atom ([H]) | 468.7 |
| C-C | [CH2]COC(C)=O + CC(C)c1c[c]ccc1 | 435.6 |
| C-H | [CH2]C(C)c1cccc(CCOC(C)=O)c1 + hydrogen atom ([H]) | 424.7 |
| C-C | CC(=O)OCCc1c[c]ccc1 + isopropyl radical (C[CH]C) | 422.0 |
| C-O | acetyl radical (C[C]=O) + CC(C)c1cccc(CC[O])c1 | 419.1 |
| C-H | [CH2]C(=O)OCCc1cccc(C(C)C)c1 + hydrogen atom ([H]) | 412.6 |
| C-H | CC(=O)O[CH]Cc1cccc(C(C)C)c1 + hydrogen atom ([H]) | 412.5 |
| C-C | methyl radical ([CH3]) + CC(C)c1cccc(CCO[C]=O)c1 | 394.5 |
| C-O | CC([O])=O + [CH2]Cc1cccc(C(C)C)c1 | 377.1 |
| C-H | CC(=O)OC[CH]c1cccc(C(C)C)c1 + hydrogen atom ([H]) | 373.2 |
| C-H | C[C](C)c1cccc(CCOC(C)=O)c1 + hydrogen atom ([H]) | 364.1 |
| C-C | [CH2]OC(C)=O + [CH2]c1cccc(C(C)C)c1 | 326.1 |
| C-C | C[CH]c1cccc(CCOC(C)=O)c1 + methyl radical ([CH3]) | 322.8 |

**CC(=O)OCCc1cccc(C2CC2)c1**

| bond | radicals formed | bond dissociation enthalpy (kJ/mol) |
| --- | --- | --- |
| C-H | CC(=O)OCCc1[c]ccc(C2CC2)c1 + hydrogen atom ([H]) | 472.6 |
| C-C | CC(=O)OCCc1c[c]ccc1 + [CH]1CC1 | 470.9 |
| C-H | CC(=O)OCCc1c[c]cc(C2CC2)c1 + hydrogen atom ([H]) | 470.6 |
| C-H | CC(=O)OCCc1cc[c]c(C2CC2)c1 + hydrogen atom ([H]) | 469.6 |
| C-H | CC(=O)OCCc1[c]c(C2CC2)ccc1 + hydrogen atom ([H]) | 469.1 |
| C-H | CC(=O)OCCc1cccc(C2[CH]C2)c1 + hydrogen atom ([H]) | 452.6 |
| C-C | [CH2]COC(C)=O + [c]1cccc(C2CC2)c1 | 435.1 |
| C-O | acetyl radical (C[C]=O) + [O]CCc1cccc(C2CC2)c1 | 418.6 |
| C-H | CC(=O)O[CH]Cc1cccc(C2CC2)c1 + hydrogen atom ([H]) | 416.0 |
| C-H | [CH2]C(=O)OCCc1cccc(C2CC2)c1 + hydrogen atom ([H]) | 412.0 |
| C-H | CC(=O)OCCc1cccc([C]2CC2)c1 + hydrogen atom ([H]) | 408.6 |
| C-C | methyl radical ([CH3]) + O=[C]OCCc1cccc(C2CC2)c1 | 393.9 |
| C-H | CC(=O)OC[CH]c1cccc(C2CC2)c1 + hydrogen atom ([H]) | 376.6 |
| C-O | CC([O])=O + [CH2]Cc1cccc(C2CC2)c1 | 376.2 |
| C-C | [CH2]OC(C)=O + [CH2]c1cccc(C2CC2)c1 | 325.6 |

**CC(=O)OCCc1cccc(C=O)c1**

| bond | radicals formed | bond dissociation enthalpy (kJ/mol) |
| --- | --- | --- |
| C-H | CC(=O)OCCc1cc[c]c(C=O)c1 + hydrogen atom ([H]) | 475.4 |
| C-H | CC(=O)OCCc1[c]c(C=O)ccc1 + hydrogen atom ([H]) | 475.1 |
| C-H | CC(=O)OCCc1c[c]cc(C=O)c1 + hydrogen atom ([H]) | 472.4 |
| C-H | CC(=O)OCCc1[c]ccc(C=O)c1 + hydrogen atom ([H]) | 471.0 |
| C-C | [CH2]COC(C)=O + O=Cc1c[c]ccc1 | 437.2 |
| C-O | acetyl radical (C[C]=O) + [O]CCc1cccc(C=O)c1 | 419.0 |
| C-C | CC(=O)OCCc1c[c]ccc1 + formyl radical ([CH]=O) | 414.9 |
| C-H | CC(=O)O[CH]Cc1cccc(C=O)c1 + hydrogen atom ([H]) | 413.9 |
| C-H | [CH2]C(=O)OCCc1cccc(C=O)c1 + hydrogen atom ([H]) | 412.0 |
| C-C | methyl radical ([CH3]) + O=[C]OCCc1cccc(C=O)c1 | 395.9 |
| C-H | CC(=O)OCCc1cccc([C]=O)c1 + hydrogen atom ([H]) | 380.7 |
| C-O | CC([O])=O + [CH2]Cc1cccc(C=O)c1 | 376.4 |
| C-H | CC(=O)OC[CH]c1cccc(C=O)c1 + hydrogen atom ([H]) | 374.2 |
| C-C | [CH2]OC(C)=O + [CH2]c1cccc(C=O)c1 | 326.5 |